Electron affinities of radicals (computed, gas phase, 298.15 K, machine-learned potential, ±0.5 kcal/mol):

radical	anion	electron affinity (kcal/mol)
COC(=O)C1([NH])CC1	COC(=O)C1([NH-])CC1	22.7
CS(=O)C1CC[C](C(N)=O)CC1	CS(=O)C1CC[C-](C(N)=O)CC1	38.7
CS(=O)[C]1CCC(C(N)=O)CC1	CS(=O)[C-]1CCC(C(N)=O)CC1	41.7
NC(=O)[C]1CC(CO)C(=O)O1	NC(=O)[C-]1CC(CO)C(=O)O1	42.4
CSC=N[O]	CSC=N[O-]	42.8
[CH2]S(=O)C1CCC(C(N)=O)CC1	[CH2-]S(=O)C1CCC(C(N)=O)CC1	48.9
O=C1[CH]C(CO)CCN1F	O=C1[CH-]C(CO)CCN1F	51.2
O=S(=O)([CH]Cc1ccccc1)NCCl	O=S(=O)([CH-]Cc1ccccc1)NCCl	53.2
NC(=O)C1C[C](CO)C(=O)O1	NC(=O)C1C[C-](CO)C(=O)O1	53.9
[O]CC1CCN(F)C(=O)C1	O=C1CC(C[O-])CCN1F	58.1
CS(=O)C1CCC(C([NH])=O)CC1	CS(=O)C1CCC(C([NH-])=O)CC1	71.9
NCC[N]C(=O)c1cccc(Br)c1	NCC[N-]C(=O)c1cccc(Br)c1	75.2
NC(=O)C1CC(C[O])C(=O)O1	NC(=O)C1CC(C[O-])C(=O)O1	75.3
[NH]C(=O)C1CC(CO)C(=O)O1	[NH-]C(=O)C1CC(CO)C(=O)O1	80.5